## Conformers of Cc1ccc(/C=N\O)cc1C(F)F, calculated (isolated molecules, atoms numbered as in the SMILES, hydrogens last, machine-learned potential, ±0.1 kcal/mol)

{"conformer": "1", "shape": "C4-C5-C6-N7 -179°; C6-N7-O8-H20 180°; C9-C10-C11-F12 -122°", "energy_above_the_lowest_kcal_per_mol": 0.00}
{"conformer": "2", "shape": "C4-C5-C6-N7 0°; C6-N7-O8-H20 180°; C9-C10-C11-F12 -108°", "energy_above_the_lowest_kcal_per_mol": 0.29}
{"conformer": "3", "shape": "C4-C5-C6-N7 178°; C6-N7-O8-H20 -179°; C9-C10-C11-F12 -9°", "energy_above_the_lowest_kcal_per_mol": 0.55}